**Conformers, calculated (isolated molecules, atoms numbered as in the SMILES, hydrogens last, from a machine-learned potential, ±0.4 kJ/mol)**

CSc1cc(CSc2cccc3ccccc23)cc2ccccc12:

conformer,shape,ΔE (kJ/mol)
1,C1-S2-C3-C4 1°; C4-C5-C6-S7 -79°; C5-C6-S7-C8 -57°; C6-S7-C8-C9 -85°,0.00
2,C1-S2-C3-C4 -2°; C4-C5-C6-S7 -98°; C5-C6-S7-C8 44°; C6-S7-C8-C9 -104°,0.09
3,C1-S2-C3-C4 105°; C4-C5-C6-S7 -70°; C5-C6-S7-C8 -43°; C6-S7-C8-C9 107°,6.32
4,C1-S2-C3-C4 -107°; C4-C5-C6-S7 -73°; C5-C6-S7-C8 -45°; C6-S7-C8-C9 106°,6.57
5,C1-S2-C3-C4 104°; C4-C5-C6-S7 -104°; C5-C6-S7-C8 44°; C6-S7-C8-C9 -106°,6.60

C[C@]12[C@H](/C=C/C(=O)O)NC[C@@H]1[C@H](N(N)C(N)=O)[C@@H]2[N+](=O)[O-]:

conformer,shape,ΔE (kJ/mol)
1,C2-C3-C4-C5 -113°; C4-C5-C6-O7 179°; C5-C6-O8-H28 -180°; C11-C12-N13-N14 12°; C12-N13-N14-H34 -132°; hydrogen bond N16-H···O21 1.98 Å,0.00
2,C2-C3-C4-C5 121°; C4-C5-C6-O7 -2°; C5-C6-O8-H28 -180°; C11-C12-N13-N14 11°; C12-N13-N14-H34 115°; hydrogen bond N16-H···O21 1.98 Å,2.80
3,C2-C3-C4-C5 -132°; C4-C5-C6-O7 -1°; C5-C6-O8-H28 -180°; C11-C12-N13-N14 11°; C12-N13-N14-H34 116°; hydrogen bond N16-H···O20 1.98 Å,4.33
4,C2-C3-C4-C5 -111°; C4-C5-C6-O7 1°; C5-C6-O8-H28 180°; C11-C12-N13-N14 31°; C12-N13-N14-H34 -72°,7.96

C[C@]12[C@H](/C=C\C(=O)O)NC[C@@H]1[C@H](N(N)C(N)=O)[C@@H]2[N+](=O)[O-]:

conformer,shape,ΔE (kJ/mol)
1,C2-C3-C4-C5 81°; C4-C5-C6-O7 -1°; C5-C6-O8-H28 179°; C11-C12-N13-N14 12°; C12-N13-N14-H34 117°; hydrogen bond N16-H···O21 1.96 Å,0.00
2,C2-C3-C4-C5 80°; C4-C5-C6-O7 0°; C5-C6-O8-H28 179°; C11-C12-N13-N14 171°; C12-N13-N14-H34 -53°; hydrogen bond N14-H···O20 2.01 Å,4.41
3,C2-C3-C4-C5 78°; C4-C5-C6-O7 0°; C5-C6-O8-H28 179°; C11-C12-N13-N14 12°; C12-N13-N14-H34 -133°; hydrogen bond N16-H···O21 1.97 Å,5.57
4,C2-C3-C4-C5 -93°; C4-C5-C6-O7 167°; C5-C6-O8-H28 -2°; C11-C12-N13-N14 172°; C12-N13-N14-H34 -52°; hydrogen bond O8-H···N9 1.64 Å; hydrogen bond N14-H···O20 2.00 Å,10.87
5,C2-C3-C4-C5 -94°; C4-C5-C6-O7 168°; C5-C6-O8-H28 -2°; C11-C12-N13-N14 -170°; C12-N13-N14-H34 -120°; hydrogen bond O8-H···N9 1.63 Å,25.87

O=C(O)N(O)F:

conformer,shape,ΔE (kJ/mol)
1,O1-C2-O3-H7 -177°; O1-C2-N4-O5 2°; C2-N4-O5-H8 19°; hydrogen bond O5-H···O1 1.99 Å,0.00
2,O1-C2-O3-H7 -3°; O1-C2-N4-O5 -3°; C2-N4-O5-H8 24°; hydrogen bond O5-H···O1 2.02 Å,1.42
3,O1-C2-O3-H7 -171°; O1-C2-N4-O5 151°; C2-N4-O5-H8 152°; hydrogen bond O3-H···O5 1.96 Å,8.32
4,O1-C2-O3-H7 -3°; O1-C2-N4-O5 -149°; C2-N4-O5-H8 48°,17.90

N#CCCC(=O)/C=C/c1ccco1:

conformer,shape,ΔE (kJ/mol)
1,C2-C3-C4-C5 -179°; C3-C4-C5-O6 0°; C4-C5-C7-C8 180°; C7-C8-C9-C10 -180°,0.00
2,C2-C3-C4-C5 180°; C3-C4-C5-O6 0°; C4-C5-C7-C8 0°; C7-C8-C9-C10 180°,1.78
3,C2-C3-C4-C5 -72°; C3-C4-C5-O6 -11°; C4-C5-C7-C8 179°; C7-C8-C9-C10 179°,3.99